Computed reaction enthalpies from bond strengths (gas phase, 298.15 K, bond dissociation enthalpies in kJ/mol, ±2 kJ/mol)

NC(=O)CCCCS + O -> NC(=O)CO + CCCS
Broken: C-C in NC(=O)CCCCS 363, O-H in O 496
Formed: C-O in NC(=O)CO 386, C-H in CCCS 424
ΔH = 859 - 810 = 49 kJ/mol

NCCCCCBr + O -> NCCCCCO + Br
Broken: C-Br in NCCCCCBr 299, O-H in O 496
Formed: C-O in NCCCCCO 400, Br-H in Br 365
ΔH = 795 - 765 = 30 kJ/mol

NCCCCCC(F)(F)F + Br -> FC(F)(F)CCBr + CCCN
Broken: C-C in NCCCCCC(F)(F)F 376, Br-H in Br 365
Formed: C-Br in FC(F)(F)CCBr 293, C-H in CCCN 424
ΔH = 741 - 717 = 24 kJ/mol